**Reaction energies (calculated, isolated molecules, 298.15 K, from a machine-learned potential, ±0.7 kcal/mol)**

| reaction | type | ΔH (kcal/mol) | Gibbs energy of reaction (kcal/mol) |
| --- | --- | --- | --- |
| CC(O)CO[N+](=O)[O-] = CC(=O)CO[N+](=O)[O-] + hydrogen ([H][H]) | loss of hydrogen from the alcohol | 17.1 | 8.2 |
| CC(O)CO[N+](=O)[O-] = C=CCO[N+](=O)[O-] + water (O) | loss of water | 14.0 | 2.8 |
| CS(=O)(=O)c1ccc2cc(CN)oc2c1 + chlorine (ClCl) = CS(=O)(=O)c1cc(Cl)c2cc(CN)oc2c1 + hydrogen chloride (Cl) | chlorination of the aromatic ring | -28.8 | -28.2 |
| CS(=O)(=O)c1ccc2cc(CN)oc2c1 + chlorine (ClCl) = NCc1cc2ccc(S(=O)(=O)CCl)cc2o1 + hydrogen chloride (Cl) | chlorination of a saturated carbon | -23.3 | -22.5 |
| COC(=O)C1CCN(F)C(=O)C1 + chlorine (ClCl) = COC(=O)C1(Cl)CCN(F)C(=O)C1 + hydrogen chloride (Cl) | chlorination of a saturated carbon | -27.8 | -26.9 |
| COC(=O)C1CCN(F)C(=O)C1 + chlorine (ClCl) = COC(=O)C1CCN(F)C(=O)C1Cl + hydrogen chloride (Cl) | chlorination of a saturated carbon | -24.4 | -23.2 |
| NC(=O)c1cnc(Br)o1 + methane (C) = Cc1cnc(Br)o1 + formamide (NC=O) | exchange of groups with methane | 5.8 | 3.5 |
| NC(=O)c1cnc(Br)o1 + hydrogen chloride (Cl) = NC(=O)c1cnc(Cl)o1 + hydrogen bromide (Br) | exchange of bromine for chlorine | 0.5 | 0.5 |